Calculated tautomeric equilibria (isolated molecules, 298.15 K, ±1.5 kJ/mol)

tautomer A: tautomer B, ΔH (A to B) (kJ/mol), ΔG (A to B) (kJ/mol), B at equilibrium (%)
- CCCOC(=O)CCl: CCCOC(O)=CCl, 92, 94, <1